Relaxed molecules, calculated positions (Å). Atoms in no particular order

{"atoms": ["O", "C", "C", "C", "C", "H", "H", "H", "S", "H", "O", "H", "C", "H", "H", "H", "H", "H", "C", "H", "O", "H"],
 "positions": [[1.72, 2.067, 1.805], [-1.746, 0.147, -1.422], [-0.604, 0.735, 0.709], [-0.596, -0.989, -3.102], [-1.873, 0.26, 0.084], [-0.2, 1.686, 0.375], [0.146, -1.768, -3.244], [-0.239, -0.061, -3.558], [1.51, 0.762, 2.359], [-0.247, -0.876, 2.064], [1.429, 0.583, 3.78], [-2.165, -0.706, 0.496], [0.063, 0.075, 1.652], [-1.529, -1.286, -3.59], [2.598, -1.311, 2.08], [-2.711, -0.133, -1.861], [2.831, -0.218, 0.675], [-1.449, 1.111, -1.854], [2.793, -0.292, 1.757], [3.715, 0.074, 2.202], [-0.778, -0.832, -1.712], [-2.67, 0.974, 0.305]]}

SMILES: COCC/C=C/S(C)(=O)=O

---

{"atoms": ["H", "C", "F", "H", "C", "H", "H", "O", "H", "C", "H", "S", "C", "H", "C", "C", "H", "C", "H", "C"],
 "positions": [[-3.055, 1.454, -0.065], [0.086, -0.288, 1.451], [-2.268, 0.041, -1.252], [2.038, -1.983, -2.504], [3.059, -1.744, -0.619], [0.1, -0.733, 2.441], [-0.064, 1.335, -0.681], [-1.672, 1.138, 2.169], [-1.614, 0.563, 2.936], [0.829, -1.151, -0.848], [-0.853, 2.591, 0.284], [2.649, -1.176, 0.942], [-0.896, 1.539, -0.012], [-0.13, -1.048, -1.332], [1.996, -1.669, -1.472], [-2.208, 1.331, -0.737], [4.053, -2.104, -0.823], [1.025, -0.828, 0.471], [-2.298, 2.019, -1.576], [-0.776, 0.714, 1.226]]}

SMILES: O/C(=C/c1cccs1)CCF

---

{"atoms": ["C", "C", "H", "C", "C", "C", "H", "C", "C", "H", "H", "H", "C", "C", "H", "H", "F", "H", "C", "H"],
 "positions": [[-0.927, -1.28, -0.009], [-0.524, -0.366, 2.28], [-0.382, 1.433, -3.702], [1.827, 1.044, -1.167], [1.287, 1.526, -2.354], [-0.656, -0.555, 3.591], [-0.03, 0.531, 1.93], [1.119, 0.13, -0.395], [-0.664, 0.158, -2.006], [-1.666, -2.116, 1.748], [1.84, 2.235, -2.954], [-1.632, -0.194, -2.336], [0.04, 1.075, -2.774], [-0.145, -0.314, -0.794], [-1.472, -2.019, -0.585], [1.562, -0.266, 0.508], [-0.19, 0.334, 4.478], [-1.13, -1.405, 4.062], [-1.062, -1.319, 1.329], [2.806, 1.37, -0.846]]}

SMILES: F/C=C/C=C\c1ccccc1

---

{"atoms": ["C", "H", "H", "O", "C", "H", "C", "C", "C", "C", "H", "H", "O", "O", "C", "N", "H", "C", "H", "O", "N", "H", "C"],
 "positions": [[-0.571, -2.16, -0.023], [-2.051, 3.755, 0.507], [0.945, 0.696, 2.894], [1.515, -1.627, -1.098], [0.065, 1.121, 0.478], [-1.506, -1.143, 1.537], [0.575, -2.328, -0.909], [-1.252, 3.097, 0.19], [0.406, 2.674, -1.309], [0.768, 1.498, -0.661], [0.942, 2.993, -2.193], [-1.536, 1.701, 1.8], [1.42, -3.813, -2.542], [-0.379, -4.437, -1.49], [-0.623, -1.199, 0.911], [-0.585, 3.472, -0.905], [1.396, -0.486, 0.939], [0.402, -0.151, 1.23], [-1.379, -2.863, -0.132], [0.309, 0.024, 2.635], [0.533, -3.66, -1.733], [1.58, 0.892, -1.037], [-0.97, 1.944, 0.911]]}

SMILES: O=C(/C=C\[C@H](O)c1ccncc1)[N+](=O)[O-]

---

{"atoms": ["H", "H", "O", "C", "O", "H", "C", "S", "H", "H", "C", "H", "C", "N", "C", "H", "H", "F"],
 "positions": [[2.557, 2.308, -1.275], [-1.818, -2.216, 0.089], [0.833, 2.146, 0.978], [-1.879, -1.482, 0.893], [0.898, -0.487, 1.057], [1.889, 0.922, -2.183], [-1.423, -0.115, 0.428], [0.498, 1.664, -0.392], [-1.538, 0.605, 1.239], [-1.295, -1.825, 1.743], [2.066, 1.342, -1.196], [2.648, 0.666, -0.573], [0.046, -0.124, 0.021], [0.431, -1.599, -2.109], [0.281, -0.972, -1.149], [-2.035, 0.211, -0.414], [1.044, 0.343, 1.558], [-3.204, -1.391, 1.284]]}

SMILES: C[S@](=O)[C@](O)(C#N)CCF

---

{"atoms": ["C", "C", "H", "C", "H", "H", "N", "H", "C", "H", "C", "H", "O", "H", "C", "H", "H", "C", "H", "H", "C"],
 "positions": [[0.697, 0.425, -0.461], [-1.782, -1.15, -1.145], [-0.449, -2.758, -1.126], [-0.425, -1.678, -1.274], [-1.05, 1.102, 0.533], [0.21, -1.246, 0.748], [1.383, 0.966, -1.396], [-1.059, 0.531, 2.88], [0.554, -1.055, -0.266], [2.469, 0.531, -2.843], [0.007, 1.368, 0.483], [-3.878, -0.314, -0.929], [1.991, -0.011, -2.214], [0.093, 2.377, 0.076], [-2.894, -0.702, -1.023], [0.449, 0.836, 3.904], [1.527, -1.529, -0.396], [-0.031, 0.866, 2.937], [1.64, 1.633, 1.94], [-0.061, -1.496, -2.284], [0.61, 1.306, 1.857]]}

SMILES: C#CCC/C(CC=C)=N\O

---

{"atoms": ["H", "H", "C", "H", "C", "H", "C", "H", "C", "H", "H", "H", "C", "C", "C", "H", "C", "C", "C", "H", "H", "H", "O", "C", "C", "H", "C", "C", "C", "H"],
 "positions": [[0.019, 6.45, -0.181], [-0.839, 5.493, 2.229], [0.712, 3.376, 0.261], [-0.43, -5.966, 0.014], [0.089, 3.589, 1.448], [-0.679, 1.671, -1.281], [0.139, -3.389, 0.768], [-1.869, -3.3, -1.947], [0.62, 0.195, -0.258], [1.99, 0.775, 1.414], [0.488, -4.069, 1.535], [1.282, -1.742, 1.518], [1.308, 2.178, -0.372], [-1.181, -2.961, -1.182], [-0.734, -1.644, -1.195], [-1.716, -5.542, -1.118], [0.586, -2.078, 0.761], [1.431, 0.952, 0.505], [-0.754, -3.853, -0.203], [-1.077, -0.965, -1.966], [-1.985, -5.41, 0.617], [2.221, 2.455, -0.9], [0.72, 4.524, -0.476], [0.09, 5.476, 0.266], [0.346, 1.302, -1.256], [0.697, 1.12, -2.271], [0.155, -1.184, -0.225], [-0.318, 4.963, 1.451], [-1.247, -5.271, -0.174], [-0.062, 2.854, 2.219]]}

SMILES: Cc1ccc(C2=C[C@H](c3ccco3)C2)cc1

---

{"atoms": ["C", "C", "H", "H", "C", "C", "C", "H", "S", "C", "H", "H", "H", "H", "C", "C", "H", "H", "C", "H", "C"],
 "positions": [[-3.708, -1.097, 0.63], [0.594, -0.965, 0.041], [3.306, 2.668, -0.854], [-3.116, 0.557, 1.759], [0.965, 0.338, 0.211], [2.675, 1.813, -1.042], [-0.805, -1.182, 0.213], [-4.87, -3.029, 0.41], [-0.415, 1.312, 0.581], [2.312, 0.939, 0.131], [2.748, 1.226, 1.08], [1.915, 1.955, -1.795], [4.315, 0.366, -0.635], [-1.293, -2.139, 0.118], [-4.321, -2.127, 0.515], [3.275, 0.443, -0.912], [2.92, -0.32, -1.586], [1.303, -1.745, -0.195], [-1.483, -0.039, 0.514], [-3.36, 0.88, 0.057], [-2.955, 0.148, 0.761]]}

SMILES: C#CCc1ccc(C2CC2)s1